Bond lengths and angles of C1CC[C@@H]2CCSCC[C@H]2NC1 (computed, isolated molecules, atoms numbered as in the SMILES, hydrogens last)

{"bond": "C1-C2", "length_angstrom": 1.523}
{"bond": "C2-C3", "length_angstrom": 1.531}
{"bond": "C3-C4", "length_angstrom": 1.532}
{"bond": "C4-C5", "length_angstrom": 1.536}
{"bond": "C5-C6", "length_angstrom": 1.523}
{"bond": "C6-S7", "length_angstrom": 1.808}
{"bond": "S7-C8", "length_angstrom": 1.809}
{"bond": "C8-C9", "length_angstrom": 1.525}
{"bond": "C9-C10", "length_angstrom": 1.529}
{"bond": "C10-N11", "length_angstrom": 1.455}
{"bond": "N11-C12", "length_angstrom": 1.455}
{"bond": "C12-C1", "length_angstrom": 1.524}
{"bond": "C10-C4", "length_angstrom": 1.558}

{"angle": "C2-C1-C12", "value_degrees": 114.4}
{"angle": "C1-C2-C3", "value_degrees": 113.1}
{"angle": "C2-C3-C4", "value_degrees": 116.3}
{"angle": "C3-C4-C5", "value_degrees": 110.0}
{"angle": "C3-C4-C10", "value_degrees": 114.5}
{"angle": "C5-C4-C10", "value_degrees": 110.7}
{"angle": "C4-C5-C6", "value_degrees": 115.9}
{"angle": "C5-C6-S7", "value_degrees": 116.8}
{"angle": "C6-S7-C8", "value_degrees": 98.8}
{"angle": "S7-C8-C9", "value_degrees": 115.2}
{"angle": "C8-C9-C10", "value_degrees": 116.2}
{"angle": "C9-C10-N11", "value_degrees": 106.6}
{"angle": "C9-C10-C4", "value_degrees": 112.2}
{"angle": "N11-C10-C4", "value_degrees": 117.9}